Electron affinities of radicals (computed, isolated molecules, 298.15 K, ±1.8 kJ/mol)

radical: anion, electron affinity (kJ/mol)
O=C1C[C]1CO: O=C1C[C-]1CO, 215.2
[O]CC1CC1=O: O=C1CC1C[O-], 232.0